**Calculated conformers (gas phase, atoms numbered as in the SMILES, hydrogens last, machine-learned potential, ±0.4 kJ/mol)**

**Cn1nnnc1SC[C@@H]1CN[C@]2(OC(F)(F)F)CS[C@@H]2C1**

conformer: shape, ΔE (kJ/mol)
1: N5-C6-S7-C8 0°; C6-S7-C8-C9 -76°; S7-C8-C9-C10 -69°; N11-C12-O13-C14 -83°; C12-O13-C14-F15 37°, 0.00
2: N5-C6-S7-C8 5°; C6-S7-C8-C9 72°; S7-C8-C9-C10 -179°; N11-C12-O13-C14 -83°; C12-O13-C14-F15 36°, 0.08
3: N5-C6-S7-C8 -2°; C6-S7-C8-C9 74°; S7-C8-C9-C10 -178°; N11-C12-O13-C14 -82°; C12-O13-C14-F15 159°, 0.15
4: N5-C6-S7-C8 -2°; C6-S7-C8-C9 72°; S7-C8-C9-C10 173°; N11-C12-O13-C14 -83°; C12-O13-C14-F15 -83°, 0.40
5: N5-C6-S7-C8 2°; C6-S7-C8-C9 -76°; S7-C8-C9-C10 -67°; N11-C12-O13-C14 154°; C12-O13-C14-F15 -71°, 2.08

**Cn1nnnc1SC[C@@H]1CN[C@]2(OC(F)(F)F)CS[C@H]2C1**

1: N5-C6-S7-C8 -1°; C6-S7-C8-C9 95°; S7-C8-C9-C10 -57°; N11-C12-O13-C14 -57°; C12-O13-C14-F15 88°; C8 on C9 axial; O13 on C12 axial; C18 on C12 equatorial; S19 on C20 equatorial; hydrogen bond N11-H···N5 2.24 Å, 0.00
2: N5-C6-S7-C8 -113°; C6-S7-C8-C9 86°; S7-C8-C9-C10 -53°; N11-C12-O13-C14 -84°; C12-O13-C14-F15 -89°; C8 on C9 axial; O13 on C12 axial; C18 on C12 equatorial; S19 on C20 equatorial, 6.05
3: N5-C6-S7-C8 -5°; C6-S7-C8-C9 163°; S7-C8-C9-C10 -73°; N11-C12-O13-C14 -83°; C12-O13-C14-F15 152°, 9.50
4: N5-C6-S7-C8 1°; C6-S7-C8-C9 173°; S7-C8-C9-C10 60°; N11-C12-O13-C14 -83°; C12-O13-C14-F15 33°, 11.12
5: N5-C6-S7-C8 6°; C6-S7-C8-C9 75°; S7-C8-C9-C10 -175°; N11-C12-O13-C14 -58°; C12-O13-C14-F15 -154°; C8 on C9 axial; O13 on C12 axial; C18 on C12 equatorial; S19 on C20 equatorial, 13.84

**FC#C[C@H]1C[C@@H](NOCCc2ccsc2)C1**

1: C5-C6-N7-O8 -82°; C6-N7-O8-C9 116°; N7-O8-C9-C10 -155°; O8-C9-C10-C11 68°; C9-C10-C11-C12 84°, 0.00
2: C5-C6-N7-O8 -81°; C6-N7-O8-C9 115°; N7-O8-C9-C10 -156°; O8-C9-C10-C11 64°; C9-C10-C11-C12 -83°, 0.04
3: C5-C6-N7-O8 168°; C6-N7-O8-C9 109°; N7-O8-C9-C10 -156°; O8-C9-C10-C11 67°; C9-C10-C11-C12 84°, 1.49
4: C5-C6-N7-O8 168°; C6-N7-O8-C9 125°; N7-O8-C9-C10 -178°; O8-C9-C10-C11 -178°; C9-C10-C11-C12 73°, 4.39
5: C5-C6-N7-O8 -178°; C6-N7-O8-C9 -128°; N7-O8-C9-C10 176°; O8-C9-C10-C11 178°; C9-C10-C11-C12 -74°, 4.93

**FC#C[C@H]1C[C@H](NOCCc2ccsc2)C1**

1: C5-C6-N7-O8 -44°; C6-N7-O8-C9 -122°; N7-O8-C9-C10 165°; O8-C9-C10-C11 -63°; C9-C10-C11-C12 86°, 0.00
2: C5-C6-N7-O8 -176°; C6-N7-O8-C9 129°; N7-O8-C9-C10 -157°; O8-C9-C10-C11 68°; C9-C10-C11-C12 85°, 4.04
3: C5-C6-N7-O8 79°; C6-N7-O8-C9 -129°; N7-O8-C9-C10 160°; O8-C9-C10-C11 -66°; C9-C10-C11-C12 80°, 4.14
4: C5-C6-N7-O8 -176°; C6-N7-O8-C9 135°; N7-O8-C9-C10 177°; O8-C9-C10-C11 -68°; C9-C10-C11-C12 73°, 7.67
5: C5-C6-N7-O8 -175°; C6-N7-O8-C9 131°; N7-O8-C9-C10 -176°; O8-C9-C10-C11 -180°; C9-C10-C11-C12 75°, 8.13